**Deprotonation enthalpies, calculated (gas phase, 298.15 K, ±0.5 kcal/mol)**

CC(=O)NCC(=O)C=CCC(=O)O:

ion formed: atom, deprotonation enthalpy (kcal/mol)
CC(=O)NCC(=O)C=C[CH-]C(=O)O: C, 326.3
CC(=O)NCC(=O)C=CCC(=O)[O-]: O, 327.1
CC(=O)N[CH-]C(=O)C=CCC(=O)O: C, 327.4
CC(=O)[N-]CC(=O)C=CCC(=O)O: N, 348.7

NCc1ncc(C2CC2)cn1:

[NH-]Cc1ncc(C2CC2)cn1: N, 391.4

CC(=O)ON=Cc1ccc(Cl)cc1:

[CH2-]C(=O)ON=Cc1ccc(Cl)cc1: C, 361.6

CC(=O)c1ncnn1C:

[CH2-]C(=O)c1ncnn1C: C, 355.5

C=CC(Br)OCC=CS:

C=CC(Br)OCC=C[S-]: S, 332.5

Sc1cccc2ccc(Cc3ccccc3)cc12:

[S-]c1cccc2ccc(Cc3ccccc3)cc12: S, 334.4

CCNC(=O)OCN:

CC[N-]C(=O)OCN: N, 360.1

CC(N)CCC=O:

CC(N)C[CH-]C=O: C, 358.6

NC(=O)CSCCO:

[NH-]C(=O)CSCCO: N, 346.0
NC(=O)[CH-]SCCO: C, 353.4

O=C1OC(Br)CC1CO:

O=C1OC(Br)C[C-]1CO: C, 349.9
O=C1OC(Br)CC1C[O-]: O, 357.4

CSC1NC1[N+](=O)[O-]:

CSC1[N-]C1[N+](=O)[O-]: N, 348.4
CSC1N[C-]1[N+](=O)[O-]: C, 362.0

CC(=O)c1cccc(CO)c1C(N)=O:

CC(=O)c1cccc(CO)c1C([NH-])=O: N, 339.5
[CH2-]C(=O)c1cccc(CO)c1C(N)=O: C, 342.1